## Calculated conformers (isolated molecules, atoms numbered as in the SMILES, hydrogens last, ±0.4 kJ/mol)

### CC(=O)OC/N=C/c1ccc(C#N)cc1

conformer: shape | ΔE (kJ/mol)
- 1: C1-C2-O4-C5 -179°; C2-O4-C5-N6 179°; O4-C5-N6-C7 0°; N6-C7-C8-C9 180° | 0.0
- 2: C1-C2-O4-C5 -176°; C2-O4-C5-N6 79°; O4-C5-N6-C7 -120°; N6-C7-C8-C9 2° | 0.8
- 3: C1-C2-O4-C5 177°; C2-O4-C5-N6 -79°; O4-C5-N6-C7 123°; N6-C7-C8-C9 0° | 0.9
- 4: C1-C2-O4-C5 -175°; C2-O4-C5-N6 79°; O4-C5-N6-C7 -119°; N6-C7-C8-C9 -177° | 0.9
- 5: C1-C2-O4-C5 -180°; C2-O4-C5-N6 -180°; O4-C5-N6-C7 -179°; N6-C7-C8-C9 0° | 11.0

### CC(=O)OC/N=C/c1ccc(C(F)(F)F)cc1

- 1: C1-C2-O4-C5 -179°; C2-O4-C5-N6 -87°; O4-C5-N6-C7 5°; N6-C7-C8-C9 178°; C10-C11-C12-F13 -57° | 0.0
- 2: C1-C2-O4-C5 -180°; C2-O4-C5-N6 179°; O4-C5-N6-C7 0°; N6-C7-C8-C9 1°; C10-C11-C12-F13 -158° | 2.3
- 3: C1-C2-O4-C5 176°; C2-O4-C5-N6 -79°; O4-C5-N6-C7 120°; N6-C7-C8-C9 178°; C10-C11-C12-F13 -131° | 3.0
- 4: C1-C2-O4-C5 176°; C2-O4-C5-N6 -79°; O4-C5-N6-C7 121°; N6-C7-C8-C9 -1°; C10-C11-C12-F13 -50° | 3.1
- 5: C1-C2-O4-C5 -176°; C2-O4-C5-N6 79°; O4-C5-N6-C7 -122°; N6-C7-C8-C9 -180°; C10-C11-C12-F13 -36° | 3.3

### CC(=O)OC/N=C\c1ccc(C(F)(F)F)cc1

- 1: C1-C2-O4-C5 -175°; C2-O4-C5-N6 78°; O4-C5-N6-C7 -146°; N6-C7-C8-C9 -122°; C10-C11-C12-F13 -26° | 0.0
- 2: C1-C2-O4-C5 176°; C2-O4-C5-N6 -77°; O4-C5-N6-C7 150°; N6-C7-C8-C9 -141°; C10-C11-C12-F13 165° | 0.3
- 3: C1-C2-O4-C5 177°; C2-O4-C5-N6 -76°; O4-C5-N6-C7 147°; N6-C7-C8-C9 -139°; C10-C11-C12-F13 -86° | 0.4

### CC(=O)OC/N=C/c1ccncc1

- 1: C1-C2-O4-C5 179°; C2-O4-C5-N6 -179°; O4-C5-N6-C7 1°; N6-C7-C8-C9 0° | 0.0
- 2: C1-C2-O4-C5 -176°; C2-O4-C5-N6 80°; O4-C5-N6-C7 -120°; N6-C7-C8-C9 -178° | 1.3
- 3: C1-C2-O4-C5 176°; C2-O4-C5-N6 -78°; O4-C5-N6-C7 126°; N6-C7-C8-C9 2° | 1.5
- 4: C1-C2-O4-C5 178°; C2-O4-C5-N6 -79°; O4-C5-N6-C7 122°; N6-C7-C8-C9 179° | 1.5